Reaction energies, computed (gas phase, 298.15 K, ±0.6 kcal/mol)

reaction	type	reaction enthalpy (kcal/mol)
C1CCOCOC1 + chlorine, ClCl = ClC1CCCOCO1 + hydrogen chloride, Cl	chlorination of a saturated carbon	-32.1
C1CCOCOC1 + chlorine, ClCl = ClC1CCOCOC1 + hydrogen chloride, Cl	chlorination of a saturated carbon	-30.1